Calculated positions (Å), a relaxed molecule. Atoms in the order of the SMILES, hydrogens last

## C=C/C=C/[C@H](O)c1ccc(C)cc1

{"atoms": ["C", "C", "C", "C", "C", "O", "C", "C", "C", "C", "C", "C", "C", "H", "H", "H", "H", "H", "H", "H", "H", "H", "H", "H", "H", "H", "H"],
 "positions": [[0.803, 5.086, -0.139], [0.87, 3.89, 0.459], [-0.176, 2.885, 0.36], [-0.118, 1.687, 0.954], [-1.203, 0.658, 0.848], [-1.763, 0.392, 2.13], [-0.673, -0.638, 0.283], [-0.58, -1.793, 1.05], [-0.063, -2.962, 0.496], [0.371, -3.006, -0.825], [0.915, -4.271, -1.427], [0.277, -1.838, -1.587], [-0.238, -0.673, -1.042], [1.599, 5.808, -0.044], [-0.056, 5.362, -0.737], [1.74, 3.633, 1.051], [-1.044, 3.138, -0.243], [0.74, 1.413, 1.558], [-1.979, 1.039, 0.176], [-1.979, 1.239, 2.526], [-0.918, -1.776, 2.075], [0.003, -3.854, 1.105], [1.846, -4.083, -1.959], [1.106, -5.019, -0.66], [0.209, -4.696, -2.14], [0.61, -1.847, -2.617], [-0.297, 0.223, -1.648]]}

Angles: C1–C2–C3 123°, C2–C3–C4 124°, C3–C4–C5 123°, C4–C5–O6 110°, C4–C5–C7 111°, O6–C5–C7 108°, C5–C7–C8 122°, C5–C7–C13 119°, C8–C7–C13 119°, C7–C8–C9 120°, C8–C9–C10 121°, C9–C10–C11 121°, C9–C10–C12 118°, C11–C10–C12 121°, C10–C12–C13 121°, C7–C13–C12 121°

C5 [C@H]: H19, O6, C7 anticlockwise seen from C4
C3=C4 E: C2 and C5 on opposite sides